Computed proton affinity by substituent (isolated molecules, 298.15 K, ±2 kJ/mol):

substituent: molecule | product | proton affinity (kJ/mol)
nitro: NC(C(=O)OCS)[N+](=O)[O-] | NC(C(=[OH+])OCS)[N+](=O)[O-] | 800.4
phenyl: NC(C(=O)OCS)c1ccccc1 | NC(C(=[OH+])OCS)c1ccccc1 | 886.4
acetyl: CC(=O)C(N)C(=O)OCS | CC(=O)C(N)C(=[OH+])OCS | 858.4
methyl: CC(N)C(=O)OCS | CC(N)C(=[OH+])OCS | 875.2
carboxy: NC(C(=O)O)C(=O)OCS | NC(C(=O)O)C(=[OH+])OCS | 846.3
hydroxymethyl: NC(CO)C(=O)OCS | NC(CO)C(=[OH+])OCS | 877.3
isopropyl: CC(C)C(N)C(=O)OCS | CC(C)C(N)C(=[OH+])OCS | 884.5
vinyl: C=CC(N)C(=O)OCS | C=CC(N)C(=[OH+])OCS | 872.2
ethynyl: C#CC(N)C(=O)OCS | C#CC(N)C(=[OH+])OCS | 861.1
chloro: NC(Cl)C(=O)OCS | NC(Cl)C(=[OH+])OCS | 821.6
cyclopropyl: NC(C(=O)OCS)C1CC1 | NC(C(=[OH+])OCS)C1CC1 | 875.7
mercapto: NC(S)C(=O)OCS | NC(S)C(=[OH+])OCS | 850.7
ethyl: CCC(N)C(=O)OCS | CCC(N)C(=[OH+])OCS | 880.9
methylthio: CSC(N)C(=O)OCS | CSC(N)C(=[OH+])OCS | 863.0
methoxy: COC(N)C(=O)OCS | COC(N)C(=[OH+])OCS | 856.7
trifluoromethyl: NC(C(=O)OCS)C(F)(F)F | NC(C(=[OH+])OCS)C(F)(F)F | 829.1
fluoro: NC(F)C(=O)OCS | NC(F)C(=[OH+])OCS | 815.8
cyano: N#CC(N)C(=O)OCS | N#CC(N)C(=[OH+])OCS | 814.9
bromo: NC(Br)C(=O)OCS | NC(Br)C(=[OH+])OCS | 821.6
hydroxy: NC(O)C(=O)OCS | NC(O)C(=[OH+])OCS | 840.1